Geometry (computed, isolated molecules, Å, at the energy minimum):

C1NC[C@@H]2C[C@@H](Nc3nnsn3)CC[C@@H]2N1, C9H16N6S

Rotational constants (GHz): 1.226, 0.235, 0.214

32
C1NC[C@@H]2C[C@@H](Nc3nnsn3)CC[C@@H]2N1
C -1.4461 2.8870 0.8380
N -2.3812 2.0718 0.1010
C -1.7188 1.4200 -1.0258
C -0.4480 0.6584 -0.6391
C -0.7676 -0.6192 0.1309
C 0.4877 -1.3538 0.5969
N 1.2625 -1.8612 -0.5374
C 0.9362 -3.0099 -1.1749
N -0.2962 -3.5923 -0.9609
N -0.4324 -4.6629 -1.6769
S 0.9339 -4.9062 -2.5640
N 1.7474 -3.6126 -2.0331
C 1.3687 -0.4178 1.4151
C 1.7112 0.8599 0.6526
C 0.4661 1.5894 0.1662
N -0.2917 2.1149 1.3014
H -1.1386 3.7036 0.1684
H -1.9450 3.3200 1.7029
H -2.7656 1.3719 0.7232
H -2.4308 0.7532 -1.5130
H -1.4610 2.2027 -1.7444
H 0.0816 0.3843 -1.5570
H -1.3692 -1.2872 -0.4866
H -1.3507 -0.3795 1.0224
H 0.1882 -2.2024 1.2156
H 2.2350 -1.6161 -0.5942
H 2.2795 -0.9369 1.7216
H 0.8212 -0.1558 2.3199
H 2.3347 0.6348 -0.2168
H 2.3009 1.5233 1.2903
H 0.7778 2.4089 -0.5027
H 0.3101 2.7093 1.8605

C1NC[C@@H]2C[C@H](Nc3nnsn3)CC[C@@H]2N1, C9H16N6S

Rotational constants (GHz): 1.551, 0.197, 0.196

32
C1NC[C@@H]2C[C@H](Nc3nnsn3)CC[C@@H]2N1
C 2.1303 0.8983 -2.5759
N 1.5470 2.1570 -2.1755
C 0.0995 2.0148 -2.0614
C -0.3675 0.8483 -1.1867
C -0.2050 1.0824 0.3096
C -0.9789 0.0212 1.1033
N -0.3028 -0.1632 2.3838
C -0.8708 -0.8746 3.3895
N -2.2312 -1.1053 3.3853
N -2.5943 -1.7502 4.4473
S -1.2734 -2.0446 5.3879
N -0.1834 -1.3391 4.4221
C -1.1121 -1.2870 0.3053
C 0.1362 -1.5505 -0.5244
C 0.3760 -0.4434 -1.5651
N 1.8100 -0.1568 -1.6205
H 3.2127 0.9971 -2.6319
H 1.7492 0.6753 -3.5828
H 1.9358 2.4189 -1.2771
H -0.3199 2.9517 -1.6930
H -0.2843 1.8673 -3.0746
H -1.4313 0.7024 -1.3985
H 0.8590 1.0109 0.5517
H -0.5362 2.0805 0.5992
H -1.9786 0.3881 1.3308
H 0.7027 -0.1944 2.3686
H -1.3088 -2.1083 0.9945
H -1.9854 -1.2207 -0.3465
H 1.0068 -1.5777 0.1370
H 0.0792 -2.5252 -1.0094
H 0.0013 -0.7689 -2.5480
H 2.3183 -1.0041 -1.8445

C1NC[C@@H]2C[C@H](Nc3nnsn3)CC[C@H]2N1, C9H16N6S

Rotational constants (GHz): 1.175, 0.212, 0.193

32
C1NC[C@@H]2C[C@H](Nc3nnsn3)CC[C@H]2N1
C -2.6986 2.0016 1.1953
N -2.5419 0.9397 2.1693
C -1.8524 -0.2076 1.5671
C -0.9366 0.1745 0.3914
C 0.1648 -0.8596 0.1976
C 1.1217 -0.4690 -0.9254
N 2.1798 -1.4479 -1.1189
C 1.9104 -2.6707 -1.6363
N 2.8712 -3.6611 -1.5358
N 2.4818 -4.7425 -2.1189
S 0.9738 -4.5143 -2.7572
N 0.7929 -2.9749 -2.2711
C 1.7337 0.8944 -0.6448
C 0.6376 1.9396 -0.4758
C -0.3537 1.5640 0.6176
N -1.4473 2.5413 0.6533
H -3.2641 2.8227 1.6309
H -3.2922 1.5941 0.3760
H -2.0068 1.2852 2.9548
H -1.2599 -0.6936 2.3443
H -2.5921 -0.9357 1.2272
H -1.5324 0.2220 -0.5272
H -0.2717 -1.8384 -0.0108
H 0.7423 -0.9492 1.1251
H 0.5643 -0.4219 -1.8637
H 2.9565 -1.4325 -0.4786
H 2.3356 0.8308 0.2688
H 2.4062 1.1701 -1.4573
H 1.0714 2.9172 -0.2571
H 0.0786 2.0451 -1.4084
H 0.1890 1.5289 1.5775
H -1.1620 3.3478 1.1912

C1NC[C@@H]2C[C@@H]2N1, C5H10N2

Rotational constants (GHz): 4.084, 3.172, 2.171

17
C1NC[C@@H]2C[C@@H]2N1
C -0.5005 -1.1943 -1.0780
N -0.1258 -1.5881 0.2702
C 1.0098 -0.7952 0.7275
C 0.8935 0.6883 0.4432
C -0.3159 1.4681 0.8663
C -0.0965 1.1558 -0.5943
N -0.9343 0.1821 -1.2505
H -1.2972 -1.8446 -1.4336
H 0.3775 -1.3597 -1.7050
H -0.9141 -1.4665 0.8945
H 1.8953 -1.1754 0.2127
H 1.1565 -0.9714 1.7934
H 1.8324 1.2248 0.4690
H -0.1787 2.4833 1.2066
H -1.1173 0.9261 1.3514
H 0.2087 1.9821 -1.2223
H -1.8935 0.2846 -0.9511